## Calculated electron affinities of radicals (isolated molecules, 298.15 K, from a machine-learned potential, ±0.02 eV)

radical: anion, electron affinity (eV)
- COC=NOC(=O)[CH]C(C)C: COC=NOC(=O)[CH-]C(C)C, 1.791
- CC(C[O])CCC1CC1: CC(C[O-])CCC1CC1, 2.006
- COCC([NH])CCl: COCC([NH-])CCl, 1.499
- [CH2]C(=O)Sc1cc(C(=O)OC(C)(C)C)c2ncsc2c1C=C: C=Cc1c(SC([CH2-])=O)cc(C(=O)OC(C)(C)C)c2ncsc12, 2.604
- [CH2]S(=O)(=O)CC=NCC(=O)O: [CH2-]S(=O)(=O)CC=NCC(=O)O, 2.828
- CS(=O)(=O)[CH]C=NCC(=O)O: CS(=O)(=O)[CH-]C=NCC(=O)O, 3.359
- CS(=O)(=O)CC=N[CH]C(=O)O: CS(=O)(=O)CC=N[CH-]C(=O)O, 2.418
- CS(=O)(=O)CC=NCC([O])=O: CS(=O)(=O)CC=NCC(=O)[O-], 4.173